Reaction thermochemistry (computed, isolated molecules, 298.15 K, ±0.6 kcal/mol)

reaction: reaction enthalpy (kcal/mol)
- N#CC1CCCO1 + C = C#N + CC1CCCO1: 5.0
- N#CC1CCCO1 + ClCl = N#CC1CC(Cl)CO1 + Cl: -28.6
- N#CC1CCCO1 + O = NC(=O)C1CCCO1: -22.6
- N#CC1CCCO1 + ClCl = N#CC1(Cl)CCCO1 + Cl: -29.5
- COC(=O)c1cnno1 + C = COC=O + Cc1cnno1: 1.2
- COC(=O)c1cnno1 + O[N+](=O)[O-] = COC(=O)c1onnc1[N+](=O)[O-] + O: -16.0
- COC(=O)c1cnno1 + ClCl = COC(=O)c1onnc1Cl + Cl: -23.0
- COC(=O)c1cnno1 + O = CO + O=C(O)c1cnno1: 5.8
- O=C(NC(F)C1CC1)c1ccccc1 + [H][H] = CCCC(F)NC(=O)c1ccccc1: -36.0
- O=C(NC(F)C1CC1)c1ccccc1 + ClCl = O=C(NC(F)C1(Cl)CC1)c1ccccc1 + Cl: -28.8
- O=C(NC(F)C1CC1)c1ccccc1 + ClCl = O=C(NC(F)C1CC1Cl)c1ccccc1 + Cl: -27.3
- O=C(NC(F)C1CC1)c1ccccc1 + ClCl = O=C(NC(F)C1CC1)c1ccccc1Cl + Cl: -26.8